# Computed effects of one substituent (isolated molecules, 298.15 K, machine-learned potential, ±1.8 kJ/mol)

## Bond dissociation enthalpy

| substituent | molecule | product | bond dissociation enthalpy (kJ/mol) |
| --- | --- | --- | --- |
| isopropenyl | C=C(C)CC(N)(C#N)OC | [CH2]C(=C)C + CO[C](N)C#N | 264.8 |
| amino | COC(N)(C#N)CN | CO[C](N)C#N + [CH2]N | 299.0 |
| carboxy | COC(N)(C#N)CC(=O)O | CO[C](N)C#N + [CH2]C(=O)O | 303.8 |
| isopropyl | COC(N)(C#N)CC(C)C | CO[C](N)C#N + [CH2]C(C)C | 316.8 |
| fluoromethyl | COC(N)(C#N)CCF | CO[C](N)C#N + [CH2]CF | 322.0 |
| ethyl | CCCC(N)(C#N)OC | [CH2]CC + CO[C](N)C#N | 323.1 |
| H | COC(C)(N)C#N | CO[C](N)C#N + [CH3] | 324.7 |

| substituent | molecule | product | bond dissociation enthalpy (kJ/mol) |
| --- | --- | --- | --- |
| propynyl | CC#CCC(O)C#N | CC#C[CH]C(O)C#N + [H] | 380.7 |
| 4-fluorophenyl | N#CC(O)Cc1ccc(F)cc1 | N#CC(O)[CH]c1ccc(F)cc1 + [H] | 381.4 |
| phenyl | N#CC(O)Cc1ccccc1 | N#CC(O)[CH]c1ccccc1 + [H] | 381.6 |
| ethynyl | C#CCC(O)C#N | C#C[CH]C(O)C#N + [H] | 384.6 |
| formyl | N#CC(O)CC=O | N#CC(O)[CH]C=O + [H] | 396.5 |
| acetamido | CC(=O)NCC(O)C#N | CC(=O)N[CH]C(O)C#N + [H] | 402.2 |
| methoxy | COCC(O)C#N | CO[CH]C(O)C#N + [H] | 404.5 |
| dimethylphosphino | CP(C)CC(O)C#N | CP(C)[CH]C(O)C#N + [H] | 406.4 |
| dihydroxyboryl | N#CC(O)CB(O)O | N#CC(O)[CH]B(O)O + [H] | 408.6 |
| cyclopropyl | N#CC(O)CC1CC1 | N#CC(O)[CH]C1CC1 + [H] | 412.6 |
| 2-hydroxyethyl | N#CC(O)CCCO | N#CC(O)[CH]CCO + [H] | 415.4 |
| carboxymethyl | N#CC(O)CCC(=O)O | N#CC(O)[CH]CC(=O)O + [H] | 417.3 |
| chloro | N#CC(O)CCl | N#CC(O)[CH]Cl + [H] | 417.6 |
| cyclobutyl | N#CC(O)CC1CCC1 | N#CC(O)[CH]C1CCC1 + [H] | 418.2 |
| benzyl | N#CC(O)CCc1ccccc1 | N#CC(O)[CH]Cc1ccccc1 + [H] | 419.4 |
| methyl | CCC(O)C#N | C[CH]C(O)C#N + [H] | 420.8 |
| methoxymethyl | COCCC(O)C#N | COC[CH]C(O)C#N + [H] | 426.2 |
| fluoromethyl | N#CC(O)CCF | N#CC(O)[CH]CF + [H] | 427.1 |
| cyanomethyl | N#CCCC(O)C#N | N#CC[CH]C(O)C#N + [H] | 432.0 |
| H | CC(O)C#N | [CH2]C(O)C#N + [H] | 433.9 |

## Imine formation with methylamine with CN

| substituent | molecule | product | reaction enthalpy (kJ/mol) |
| --- | --- | --- | --- |
| methylsulfonyl | CS(=O)(=O)CC(=O)COC(F)(F)F | CN=C(COC(F)(F)F)CS(C)(=O)=O + O | -11.8 |
| isopropenyl | C=C(C)CC(=O)COC(F)(F)F | C=C(C)CC(COC(F)(F)F)=NC + O | -9.4 |
| acetoxy | CC(=O)OCC(=O)COC(F)(F)F | CN=C(COC(C)=O)COC(F)(F)F + O | -7.9 |
| fluoromethyl | O=C(CCF)COC(F)(F)F | CN=C(CCF)COC(F)(F)F + O | -7.6 |
| H | CC(=O)COC(F)(F)F | CN=C(C)COC(F)(F)F + O | -6.8 |
| hydroxy | O=C(CO)COC(F)(F)F | CN=C(CO)COC(F)(F)F + O | -4.7 |